Electron affinities of radicals (computed, gas phase, 298.15 K, machine-learned potential, ±1.8 kJ/mol):

{"radical": "CN=N[CH]C(C)=O", "anion": "CN=N[CH-]C(C)=O", "electron_affinity_kj_per_mol": 229.8}
{"radical": "[CH2]C(=O)CN=NC", "anion": "[CH2-]C(=O)CN=NC", "electron_affinity_kj_per_mol": 194.1}
{"radical": "CN=N[CH]C(N)=O", "anion": "CN=N[CH-]C(N)=O", "electron_affinity_kj_per_mol": 211.5}
{"radical": "CN=NCC([NH])=O", "anion": "CN=NCC([NH-])=O", "electron_affinity_kj_per_mol": 292.0}